**Computed heats of reaction (gas phase, 298.15 K, ±0.03 eV)**

reaction	heat of reaction (eV)	Gibbs energy of reaction (eV)	log10 K
CC(C)(C#N)CC(=O)O + CN → CNC(=O)CC(C)(C)C#N + O	-0.359	-0.334	5.6
CC(C)(C#N)CC(=O)O + ClCl → CC(C)(C#N)C(Cl)C(=O)O + Cl	-1.012	-0.987	16.7